Calculated conformers (gas phase, atoms numbered as in the SMILES, hydrogens last, from a machine-learned potential, ±0.004 eV)

COc1ccc(CC(=O)/N=C/C(=O)O)cc1

{"conformer": "1", "shape": "C1-O2-C3-C4 1°; C5-C6-C7-C8 -105°; C6-C7-C8-O9 -111°; C7-C8-N10-C11 -91°; N10-C11-C12-O13 -178°; hydrogen bond O14-H···N10 2.08 Å", "relative_energy_ev": 0.000}
{"conformer": "2", "shape": "C1-O2-C3-C4 179°; C5-C6-C7-C8 -108°; C6-C7-C8-O9 -111°; C7-C8-N10-C11 -93°; N10-C11-C12-O13 -179°; hydrogen bond O14-H···N10 2.08 Å", "relative_energy_ev": 0.010}
{"conformer": "3", "shape": "C1-O2-C3-C4 0°; C5-C6-C7-C8 -106°; C6-C7-C8-O9 -101°; C7-C8-N10-C11 134°; N10-C11-C12-O13 179°; hydrogen bond O14-H···N10 2.06 Å", "relative_energy_ev": 0.060}
{"conformer": "4", "shape": "C1-O2-C3-C4 -179°; C5-C6-C7-C8 115°; C6-C7-C8-O9 13°; C7-C8-N10-C11 133°; N10-C11-C12-O13 180°; hydrogen bond O14-H···N10 2.07 Å", "relative_energy_ev": 0.086}

COc1ccc(CC(=O)/N=C\C(=O)O)cc1

{"conformer": "1", "shape": "C1-O2-C3-C4 0°; C5-C6-C7-C8 -87°; C6-C7-C8-O9 -164°; C7-C8-N10-C11 -102°; N10-C11-C12-O13 10°", "relative_energy_ev": 0.000}
{"conformer": "2", "shape": "C1-O2-C3-C4 180°; C5-C6-C7-C8 -84°; C6-C7-C8-O9 -162°; C7-C8-N10-C11 -101°; N10-C11-C12-O13 10°", "relative_energy_ev": 0.001}
{"conformer": "3", "shape": "C1-O2-C3-C4 -178°; C5-C6-C7-C8 70°; C6-C7-C8-O9 11°; C7-C8-N10-C11 100°; N10-C11-C12-O13 -14°", "relative_energy_ev": 0.031}
{"conformer": "4", "shape": "C1-O2-C3-C4 1°; C5-C6-C7-C8 -85°; C6-C7-C8-O9 -149°; C7-C8-N10-C11 -103°; N10-C11-C12-O13 -177°", "relative_energy_ev": 0.061}

COc1ccc(CC(=O)/N=C/C2CC2)cc1

{"conformer": "1", "shape": "C1-O2-C3-C4 178°; C5-C6-C7-C8 102°; C6-C7-C8-O9 106°; C7-C8-N10-C11 102°; N10-C11-C12-C13 -149°", "relative_energy_ev": 0.000}
{"conformer": "2", "shape": "C1-O2-C3-C4 0°; C5-C6-C7-C8 -74°; C6-C7-C8-O9 107°; C7-C8-N10-C11 106°; N10-C11-C12-C13 -149°", "relative_energy_ev": 0.001}
{"conformer": "3", "shape": "C1-O2-C3-C4 -179°; C5-C6-C7-C8 -91°; C6-C7-C8-O9 -124°; C7-C8-N10-C11 -137°; N10-C11-C12-C13 -45°", "relative_energy_ev": 0.009}
{"conformer": "4", "shape": "C1-O2-C3-C4 -179°; C5-C6-C7-C8 106°; C6-C7-C8-O9 10°; C7-C8-N10-C11 139°; N10-C11-C12-C13 -148°", "relative_energy_ev": 0.057}

COc1ccc(CC(=O)/N=C\C2CC2)cc1

{"conformer": "1", "shape": "C1-O2-C3-C4 179°; C5-C6-C7-C8 80°; C6-C7-C8-O9 -111°; C7-C8-N10-C11 -104°; N10-C11-C12-C13 139°", "relative_energy_ev": 0.000}
{"conformer": "2", "shape": "C1-O2-C3-C4 179°; C5-C6-C7-C8 78°; C6-C7-C8-O9 -107°; C7-C8-N10-C11 -104°; N10-C11-C12-C13 140°", "relative_energy_ev": 0.001}
{"conformer": "3", "shape": "C1-O2-C3-C4 1°; C5-C6-C7-C8 81°; C6-C7-C8-O9 -110°; C7-C8-N10-C11 -104°; N10-C11-C12-C13 -154°", "relative_energy_ev": 0.003}

COc1ccc(CC(=O)/N=C\[C@H]2CO2)cc1

{"conformer": "1", "shape": "C1-O2-C3-C4 -179°; C5-C6-C7-C8 -99°; C6-C7-C8-O9 -105°; C7-C8-N10-C11 -101°; N10-C11-C12-C13 136°", "relative_energy_ev": 0.000}
{"conformer": "2", "shape": "C1-O2-C3-C4 -2°; C5-C6-C7-C8 -99°; C6-C7-C8-O9 -109°; C7-C8-N10-C11 -102°; N10-C11-C12-C13 136°", "relative_energy_ev": 0.001}
{"conformer": "3", "shape": "C1-O2-C3-C4 -179°; C5-C6-C7-C8 94°; C6-C7-C8-O9 102°; C7-C8-N10-C11 105°; N10-C11-C12-C13 141°", "relative_energy_ev": 0.027}

COc1ccc(CC(=O)/N=C\CC#N)cc1

{"conformer": "1", "shape": "C1-O2-C3-C4 -172°; C5-C6-C7-C8 81°; C6-C7-C8-O9 -102°; C7-C8-N10-C11 -105°; N10-C11-C12-C13 140°", "relative_energy_ev": 0.000}
{"conformer": "2", "shape": "C1-O2-C3-C4 -10°; C5-C6-C7-C8 77°; C6-C7-C8-O9 -118°; C7-C8-N10-C11 -109°; N10-C11-C12-C13 129°", "relative_energy_ev": 0.044}
{"conformer": "3", "shape": "C1-O2-C3-C4 179°; C5-C6-C7-C8 -97°; C6-C7-C8-O9 -106°; C7-C8-N10-C11 -104°; N10-C11-C12-C13 -152°", "relative_energy_ev": 0.057}
{"conformer": "4", "shape": "C1-O2-C3-C4 -1°; C5-C6-C7-C8 100°; C6-C7-C8-O9 105°; C7-C8-N10-C11 103°; N10-C11-C12-C13 155°", "relative_energy_ev": 0.058}